# Conformers of N#CCC[C@H](CN)c1ccc(N)cc1, computed (isolated molecules, atoms numbered as in the SMILES, hydrogens last, from a machine-learned potential, ±0.4 kJ/mol)

| conformer | shape | ΔE (kJ/mol) |
| --- | --- | --- |
| 1 | C2-C3-C4-C5 59°; C3-C4-C5-C6 -178°; C4-C5-C6-N7 177°; C5-C6-N7-H22 55°; C4-C5-C8-C9 -114° | 0.0 |
| 2 | C2-C3-C4-C5 58°; C3-C4-C5-C6 -177°; C4-C5-C6-N7 60°; C5-C6-N7-H22 -175°; C4-C5-C8-C9 -116° | 2.1 |
| 3 | C2-C3-C4-C5 59°; C3-C4-C5-C6 -177°; C4-C5-C6-N7 -64°; C5-C6-N7-H22 170°; C4-C5-C8-C9 -135° | 2.1 |
| 4 | C2-C3-C4-C5 179°; C3-C4-C5-C6 -176°; C4-C5-C6-N7 177°; C5-C6-N7-H22 -61°; C4-C5-C8-C9 61° | 3.7 |
| 5 | C2-C3-C4-C5 59°; C3-C4-C5-C6 -177°; C4-C5-C6-N7 63°; C5-C6-N7-H22 56°; C4-C5-C8-C9 63° | 5.1 |